**Vibrations, calculated (isolated molecules, harmonic)**

C[C@](C(=O)O)(c1nnno1)[C@H]1CSCS[C@H]1/C=N\O, C9H12N4O4S2

Harmonic vibrations (cm^-1): 33, 47, 55, 66, 78, 102, 103, 125, 176, 194, 214, 220, 231, 253, 269, 286, 298, 308, 354, 367, 368, 401, 421, 505, 525, 569, 618, 622, 664, 680, 687, 691, 695, 750, 758, 787, 798, 809, 842, 871, 897, 907, 924, 940, 974, 980, 1037, 1065, 1083, 1118, 1129, 1150, 1177, 1178, 1203, 1215, 1216, 1263, 1286, 1321, 1338, 1351, 1366, 1373, 1387, 1405, 1428, 1431, 1442, 1482, 1496, 1507, 1570, 1692, 1818, 3052, 3057, 3065, 3082, 3113, 3128, 3134, 3160, 3185, 3186, 3766, 3837
Zero-point energy: 142.6 kcal/mol
Entropy at 298.15 K (vibrations below 60 cm^-1 counted as 60): 580.1 J/(mol K)
Rotational constants (GHz): 0.447, 0.290, 0.228

C[C@](C(=O)O)(c1nnno1)[C@H]1CSCS[C@@H]1/C=N/O, C9H12N4O4S2

Harmonic vibrations (cm^-1): 31, 52, 62, 75, 84, 91, 121, 150, 155, 204, 210, 223, 236, 252, 264, 272, 289, 315, 335, 358, 392, 401, 405, 436, 451, 510, 587, 601, 629, 686, 686, 699, 717, 762, 770, 786, 800, 809, 813, 884, 893, 949, 972, 980, 983, 1030, 1050, 1054, 1072, 1117, 1141, 1147, 1152, 1167, 1203, 1218, 1223, 1241, 1282, 1287, 1313, 1340, 1364, 1380, 1384, 1419, 1434, 1435, 1446, 1472, 1498, 1518, 1580, 1694, 1808, 3053, 3057, 3061, 3069, 3102, 3129, 3131, 3132, 3142, 3156, 3755, 3834
Zero-point energy: 142.2 kcal/mol
Entropy at 298.15 K (vibrations below 60 cm^-1 counted as 60): 580.1 J/(mol K)
Rotational constants (GHz): 0.422, 0.280, 0.232

CCCC(=O)CC(C)C, C8H16O

Harmonic vibrations (cm^-1): 38, 46, 100, 121, 143, 213, 230, 260, 283, 291, 346, 374, 417, 449, 470, 650, 771, 789, 844, 875, 911, 913, 934, 978, 985, 1053, 1062, 1069, 1138, 1154, 1180, 1208, 1239, 1278, 1302, 1321, 1369, 1379, 1394, 1406, 1413, 1418, 1422, 1452, 1459, 1490, 1495, 1501, 1507, 1512, 1518, 1520, 1771, 3008, 3021, 3024, 3026, 3037, 3043, 3049, 3059, 3062, 3093, 3095, 3102, 3110, 3112, 3127, 3128
Zero-point energy: 142.3 kcal/mol
Entropy at 298.15 K (vibrations below 60 cm^-1 counted as 60): 435.3 J/(mol K)
Rotational constants (GHz): 3.784, 0.695, 0.672

CNc1cnc(C(=O)OC)cc1N, C8H11N3O2

Harmonic vibrations (cm^-1): 43, 69, 122, 127, 159, 173, 215, 220, 251, 298, 312, 347, 362, 374, 450, 462, 531, 574, 609, 624, 690, 719, 773, 804, 817, 825, 910, 916, 939, 1028, 1079, 1115, 1140, 1156, 1171, 1185, 1221, 1262, 1287, 1335, 1343, 1366, 1444, 1469, 1481, 1496, 1497, 1506, 1507, 1532, 1552, 1628, 1634, 1671, 1763, 3008, 3062, 3095, 3142, 3142, 3178, 3187, 3201, 3529, 3553, 3640
Zero-point energy: 122.0 kcal/mol
Entropy at 298.15 K (vibrations below 60 cm^-1 counted as 60): 462.0 J/(mol K)
Rotational constants (GHz): 1.908, 0.421, 0.347

C#CCC1=C[C@H](CF)C1, C8H9F

Harmonic vibrations (cm^-1): 49, 60, 117, 137, 245, 301, 324, 349, 397, 462, 531, 646, 653, 714, 799, 840, 906, 937, 944, 971, 987, 1051, 1059, 1092, 1174, 1182, 1210, 1224, 1238, 1274, 1324, 1332, 1356, 1425, 1468, 1480, 1518, 1683, 2179, 3035, 3046, 3060, 3071, 3087, 3103, 3115, 3194, 3465
Zero-point energy: 91.2 kcal/mol
Entropy at 298.15 K (vibrations below 60 cm^-1 counted as 60): 398.8 J/(mol K)
Rotational constants (GHz): 3.335, 0.813, 0.719

CC(=O)[C@H](O)[C@H](C)O, C5H10O3

Harmonic vibrations (cm^-1): 77, 92, 164, 174, 234, 256, 289, 358, 400, 420, 457, 525, 565, 617, 714, 814, 883, 958, 986, 1020, 1031, 1104, 1129, 1178, 1224, 1265, 1305, 1357, 1364, 1398, 1412, 1427, 1446, 1478, 1487, 1499, 1508, 1769, 2985, 3046, 3048, 3074, 3122, 3125, 3142, 3166, 3680, 3793
Zero-point energy: 95.2 kcal/mol
Entropy at 298.15 K (vibrations below 60 cm^-1 counted as 60): 388.2 J/(mol K)
Rotational constants (GHz): 3.104, 1.547, 1.312